Acidities of CC(=O)c1cc(C(C)(C)C)[nH]n1, calculated (gas phase, 298.15 K, ±0.5 kcal/mol)

| ion formed | atom | deprotonation enthalpy (kcal/mol) |
| --- | --- | --- |
| CC(=O)c1cc(C(C)(C)C)[n-]n1 | N | 340.2 |
| [CH2-]C(=O)c1cc(C(C)(C)C)[nH]n1 | C | 369.4 |